Electron affinities of radicals (calculated, gas phase, 298.15 K, from a machine-learned potential, ±0.4 kcal/mol):

| radical | anion | electron affinity (kcal/mol) |
| --- | --- | --- |
| [NH]CC(F)F | [NH-]CC(F)F | 28.5 |